# Computed bond strengths (gas phase, 298.15 K, ±0.5 kcal/mol)

## N#Cc1cnc(N)cn1

bond	radicals formed	bond dissociation enthalpy (kcal/mol)
C-C	[C]#N + Nc1cn[c]cn1	128.7
C-H	N#Cc1[c]nc(N)cn1 + [H]	108.8
C-N	N#Cc1cn[c]cn1 + [NH2]	108.2
C-H	N#Cc1cnc(N)[c]n1 + [H]	106.3
N-H	N#Cc1cnc([NH])cn1 + [H]	97.2

## N#Cc1cnc(S)cn1

bond	radicals formed	bond dissociation enthalpy (kcal/mol)
C-C	[C]#N + Sc1cn[c]cn1	126.3
C-H	N#Cc1[c]nc(S)cn1 + [H]	109.3
C-H	N#Cc1cnc(S)[c]n1 + [H]	108.0
S-H	N#Cc1cnc([S])cn1 + [H]	87.2
C-S	N#Cc1cn[c]cn1 + [SH]	85.9

## N#Cc1cnccn1

bond	radicals formed	bond dissociation enthalpy (kcal/mol)
C-C	[C]#N + [c]1cnccn1	124.7
C-H	N#Cc1[c]nccn1 + [H]	108.8
C-H	N#Cc1cn[c]cn1 + [H]	108.5
C-H	N#Cc1cnc[c]n1 + [H]	108.5